Calculated bonds broken and formed (isolated molecules, 298.15 K, bond dissociation enthalpies in kJ/mol, machine-learned potential, ±2 kJ/mol)

C#Cc1cncc(C(F)(F)F)c1 + ClCl (chlorine) → C#CCl (chloroacetylene) + FC(F)(F)c1cncc(Cl)c1; broken C-C in C#Cc1cncc(C(F)(F)F)c1 585.1, Cl-Cl in ClCl (chlorine) 242.0; formed C-Cl in C#CCl (chloroacetylene) 458.6, C-Cl in FC(F)(F)c1cncc(Cl)c1 402.4; ΔH 827.1 - 861.0 = -33.9 kJ/mol

C#Cc1cncc(C)c1 + N (ammonia) → C#CN (aminoacetylene) + Cc1cccnc1 (3-methylpyridine); broken C-C in C#Cc1cncc(C)c1 584.0, N-H in N (ammonia) 448.6; formed C-N in C#CN (aminoacetylene) 505.5, C-H in Cc1cccnc1 (3-methylpyridine) 471.9; ΔH 1032.6 - 977.4 = 55.2 kJ/mol

C#Cc1cncc(C=O)c1 + N (ammonia) → C#Cc1cncc(N)c1 + C=O (formaldehyde); broken C-C in C#Cc1cncc(C=O)c1 408.8, N-H in N (ammonia) 448.6; formed C-N in C#Cc1cncc(N)c1 437.2, C-H in C=O (formaldehyde) 368.5; ΔH 857.4 - 805.7 = 51.7 kJ/mol